Geometry, computed (isolated molecules, Å, at the energy minimum):

40
C14H17NO8
C 0.244 -2.785 0.194
C -0.612 -4.713 0.142
O 0.285 -0.949 -1.304
O 1.306 -0.806 0.715
C -2.783 2.230 -1.980
H -4.781 1.913 -1.284
C 0.559 -3.413 1.357
C 1.718 0.558 0.463
H -4.641 2.473 -2.976
O -2.326 1.743 -0.811
C 0.822 1.514 1.239
C 3.156 0.686 0.923
C -1.343 -5.950 -0.243
C 3.590 2.142 0.845
H -1.236 2.033 1.559
C -0.651 1.467 0.831
N -0.516 -3.645 -0.579
H -1.011 0.438 0.880
H -4.243 0.803 -2.538
H 1.118 -3.132 2.229
C -0.939 2.012 -0.552
H 3.231 0.343 1.956
H 3.592 2.480 -0.199
C 0.597 -1.422 -0.245
H 0.831 3.625 1.705
H -1.706 -4.982 -1.818
C -4.213 1.840 -2.206
O -1.905 -5.856 -1.452
H 4.591 2.270 1.248
O 2.738 2.971 1.611
O 0.014 -4.652 1.333
H 0.890 1.227 2.292
C 1.414 2.917 1.119
H -0.774 3.086 -0.618
H 1.641 0.740 -0.609
H 3.806 0.064 0.306
O -2.107 2.876 -2.738
O -1.418 -6.917 0.454
H 1.403 3.247 0.072
H -0.342 1.523 -1.320
SMILES: CC(=O)OCC[C@@H]1COCC[C@H]1OC(=O)c1coc(C(=O)O)n1

34
C10H15F2NO6
H -2.774 0.801 1.033
H 0.171 -0.539 -1.818
F 3.641 -0.915 0.670
C 1.480 -0.876 -0.327
C -2.370 4.714 1.750
C -1.666 0.837 -0.823
H -3.033 5.237 2.429
O 2.130 -3.152 -0.196
H -1.531 1.510 -1.670
H 0.085 1.502 0.243
H -2.221 5.299 0.845
O -0.458 -0.372 0.865
C -0.324 0.581 -0.186
C 1.401 -2.289 -0.893
H 1.413 -0.058 1.691
O 0.738 -2.583 -1.860
H 1.022 -4.803 -0.708
O -2.178 2.717 0.531
O 2.672 -4.639 -1.926
H -1.397 4.569 2.215
C -2.668 1.422 0.145
F 3.523 -0.696 -1.499
C -2.964 3.383 1.400
H 2.081 -4.247 -2.576
C 2.916 -0.367 -0.336
H 2.641 -5.084 0.024
O -4.002 2.943 1.821
H 0.861 -1.747 1.618
H -3.647 1.535 -0.316
C 0.865 -0.796 1.096
C 2.071 -4.511 -0.697
H -2.055 -0.113 -1.197
N 0.646 0.021 -1.117
H 2.932 0.717 -0.231
SMILES: CC(=O)OCC[C@@H]1N[C@@](C(=O)OCO)(C(F)F)CO1